## Conformers (computed, isolated molecules, atoms numbered as in the SMILES, hydrogens last, ±0.1 kcal/mol)

### CN(CS(=O)(=O)[C@H]1CCC[C@H]1B(O)O)C(=O)c1ccccc1

conformer: shape | energy above the lowest (kcal/mol)
1: C1-N2-C3-S4 -87°; N2-C3-S4-O5 50°; C3-S4-C7-C8 84°; C10-C11-B12-O13 3°; C11-B12-O13-H36 -177°; hydrogen bond O14-H···O6 1.96 Å | 0.00
2: C1-N2-C3-S4 73°; N2-C3-S4-O5 39°; C3-S4-C7-C8 -59°; C10-C11-B12-O13 26°; C11-B12-O13-H36 -180° | 4.10
3: C1-N2-C3-S4 69°; N2-C3-S4-O5 -50°; C3-S4-C7-C8 79°; C10-C11-B12-O13 1°; C11-B12-O13-H36 179° | 5.66
4: C1-N2-C3-S4 -70°; N2-C3-S4-O5 52°; C3-S4-C7-C8 90°; C10-C11-B12-O13 -4°; C11-B12-O13-H36 180° | 5.95
5: C1-N2-C3-S4 70°; N2-C3-S4-O5 20°; C3-S4-C7-C8 138°; C10-C11-B12-O13 -20°; C11-B12-O13-H36 -179° | 9.06

### CN(CS(=O)(=O)[C@H]1CCC[C@@H]1B(O)O)C(=O)c1ccccc1

1: C1-N2-C3-S4 87°; N2-C3-S4-O5 -44°; C3-S4-C7-C8 69°; C10-C11-B12-O13 5°; C11-B12-O13-H36 180°; hydrogen bond O14-H···O5 1.87 Å | 0.00
2: C1-N2-C3-S4 -88°; N2-C3-S4-O5 176°; C3-S4-C7-C8 80°; C10-C11-B12-O13 1°; C11-B12-O13-H36 180°; hydrogen bond O14-H···O5 1.87 Å | 0.69
3: C1-N2-C3-S4 -83°; N2-C3-S4-O5 -174°; C3-S4-C7-C8 178°; C10-C11-B12-O13 72°; C11-B12-O13-H36 10° | 3.51
4: C1-N2-C3-S4 -72°; N2-C3-S4-O5 46°; C3-S4-C7-C8 173°; C10-C11-B12-O13 -59°; C11-B12-O13-H36 -166° | 5.80
5: C1-N2-C3-S4 -78°; N2-C3-S4-O5 -177°; C3-S4-C7-C8 77°; C10-C11-B12-O13 -138°; C11-B12-O13-H36 -177° | 9.02